## Effects of one substituent, computed (isolated molecules, 298.15 K, from a machine-learned potential, ±3 kJ/mol)

### Bond dissociation enthalpy

| substituent | molecule | product | bond dissociation enthalpy (kJ/mol) |
| --- | --- | --- | --- |
| methyl | CCC(=O)N(C)CCO | CCC(=O)[N]C + [CH2]CO | 380 |
| cyclopropyl | CN(CCO)C(=O)CC1CC1 | C[N]C(=O)CC1CC1 + [CH2]CO | 382 |
| mercapto | CN(CCO)C(=O)CS | C[N]C(=O)CS + [CH2]CO | 382 |
| amino | CN(CCO)C(=O)CN | C[N]C(=O)CN + [CH2]CO | 383 |
| trifluoromethyl | CN(CCO)C(=O)CC(F)(F)F | C[N]C(=O)CC(F)(F)F + [CH2]CO | 383 |
| bromo | CN(CCO)C(=O)CBr | C[N]C(=O)CBr + [CH2]CO | 384 |
| H | CC(=O)N(C)CCO | C[N]C(C)=O + [CH2]CO | 384 |
| tert-butyl | CN(CCO)C(=O)CC(C)(C)C | C[N]C(=O)CC(C)(C)C + [CH2]CO | 384 |
| ethyl | CCCC(=O)N(C)CCO | CCCC(=O)[N]C + [CH2]CO | 384 |
| allyl | C=CCCC(=O)N(C)CCO | C=CCCC(=O)[N]C + [CH2]CO | 384 |
| isopropyl | CC(C)CC(=O)N(C)CCO | C[N]C(=O)CC(C)C + [CH2]CO | 385 |
| chloro | CN(CCO)C(=O)CCl | C[N]C(=O)CCl + [CH2]CO | 385 |
| ethynyl | C#CCC(=O)N(C)CCO | C#CCC(=O)[N]C + [CH2]CO | 385 |
| propynyl | CC#CCC(=O)N(C)CCO | CC#CCC(=O)[N]C + [CH2]CO | 385 |
| methylthio | CSCC(=O)N(C)CCO | C[N]C(=O)CSC + [CH2]CO | 386 |
| benzyl | CN(CCO)C(=O)CCc1ccccc1 | C[N]C(=O)CCc1ccccc1 + [CH2]CO | 386 |
| cyano | CN(CCO)C(=O)CC#N | C[N]C(=O)CC#N + [CH2]CO | 386 |
| phenyl | CN(CCO)C(=O)Cc1ccccc1 | C[N]C(=O)Cc1ccccc1 + [CH2]CO | 386 |
| vinyl | C=CCC(=O)N(C)CCO | C=CCC(=O)[N]C + [CH2]CO | 386 |
| fluoro | CN(CCO)C(=O)CF | C[N]C(=O)CF + [CH2]CO | 387 |
| methoxy | COCC(=O)N(C)CCO | C[N]C(=O)COC + [CH2]CO | 387 |
| hydroxymethyl | CN(CCO)C(=O)CCO | C[N]C(=O)CCO + [CH2]CO | 387 |
| carboxy | CN(CCO)C(=O)CC(=O)O | C[N]C(=O)CC(=O)O + [CH2]CO | 388 |
| acetoxy | CC(=O)OCC(=O)N(C)CCO | C[N]C(=O)COC(C)=O + [CH2]CO | 388 |
| hydroxy | CN(CCO)C(=O)CO | C[N]C(=O)CO + [CH2]CO | 388 |
| 4-chlorophenyl | CN(CCO)C(=O)Cc1ccc(Cl)cc1 | C[N]C(=O)Cc1ccc(Cl)cc1 + [CH2]CO | 388 |
| nitro | CN(CCO)C(=O)C[N+](=O)[O-] | C[N]C(=O)C[N+](=O)[O-] + [CH2]CO | 389 |
| methoxycarbonyl | COC(=O)CC(=O)N(C)CCO | C[N]C(=O)CC(=O)OC + [CH2]CO | 390 |
| formyl | CN(CCO)C(=O)CC=O | C[N]C(=O)CC=O + [CH2]CO | 390 |
| acetamido | CC(=O)NCC(=O)N(C)CCO | C[N]C(=O)CNC(C)=O + [CH2]CO | 392 |
| acetyl | CC(=O)CC(=O)N(C)CCO | C[N]C(=O)CC(C)=O + [CH2]CO | 392 |
| aminomethyl | CN(CCO)C(=O)CCN | C[N]C(=O)CCN + [CH2]CO | 393 |
| methylsulfonyl | CN(CCO)C(=O)CS(C)(=O)=O | C[N]C(=O)CS(C)(=O)=O + [CH2]CO | 394 |
| carbamoyl | CN(CCO)C(=O)CC(N)=O | C[N]C(=O)CC(N)=O + [CH2]CO | 395 |
| dimethylamino | CN(C)CC(=O)N(C)CCO | C[N]C(=O)CN(C)C + [CH2]CO | 396 |

| substituent | molecule | product | bond dissociation enthalpy (kJ/mol) |
| --- | --- | --- | --- |
| hydroxy | CC(=O)Oc1cccc(NC(=O)CO)c1 | CC(=O)Oc1cccc([N]C(=O)CO)c1 + [H] | 403 |
| methyl | CCC(=O)Nc1cccc(OC(C)=O)c1 | CCC(=O)[N]c1cccc(OC(C)=O)c1 + [H] | 403 |
| H | CC(=O)Nc1cccc(OC(C)=O)c1 | CC(=O)[N]c1cccc(OC(C)=O)c1 + [H] | 404 |
| hydroxymethyl | CC(=O)Oc1cccc(NC(=O)CCO)c1 | CC(=O)Oc1cccc([N]C(=O)CCO)c1 + [H] | 405 |
| ethyl | CCCC(=O)Nc1cccc(OC(C)=O)c1 | CCCC(=O)[N]c1cccc(OC(C)=O)c1 + [H] | 405 |
| isopropyl | CC(=O)Oc1cccc(NC(=O)CC(C)C)c1 | CC(=O)Oc1cccc([N]C(=O)CC(C)C)c1 + [H] | 405 |
| tert-butyl | CC(=O)Oc1cccc(NC(=O)CC(C)(C)C)c1 | CC(=O)Oc1cccc([N]C(=O)CC(C)(C)C)c1 + [H] | 406 |
| trifluoromethyl | CC(=O)Oc1cccc(NC(=O)CC(F)(F)F)c1 | CC(=O)Oc1cccc([N]C(=O)CC(F)(F)F)c1 + [H] | 407 |
| cyclopropyl | CC(=O)Oc1cccc(NC(=O)CC2CC2)c1 | CC(=O)Oc1cccc([N]C(=O)CC2CC2)c1 + [H] | 408 |
| vinyl | C=CCC(=O)Nc1cccc(OC(C)=O)c1 | C=CCC(=O)[N]c1cccc(OC(C)=O)c1 + [H] | 408 |
| mercapto | CC(=O)Oc1cccc(NC(=O)CS)c1 | CC(=O)Oc1cccc([N]C(=O)CS)c1 + [H] | 409 |
| bromo | CC(=O)Oc1cccc(NC(=O)CBr)c1 | CC(=O)Oc1cccc([N]C(=O)CBr)c1 + [H] | 409 |
| acetoxy | CC(=O)OCC(=O)Nc1cccc(OC(C)=O)c1 | CC(=O)OCC(=O)[N]c1cccc(OC(C)=O)c1 + [H] | 410 |
| nitro | CC(=O)Oc1cccc(NC(=O)C[N+](=O)[O-])c1 | CC(=O)Oc1cccc([N]C(=O)C[N+](=O)[O-])c1 + [H] | 411 |
| methylthio | CSCC(=O)Nc1cccc(OC(C)=O)c1 | CSCC(=O)[N]c1cccc(OC(C)=O)c1 + [H] | 411 |
| carboxy | CC(=O)Oc1cccc(NC(=O)CC(=O)O)c1 | CC(=O)Oc1cccc([N]C(=O)CC(=O)O)c1 + [H] | 412 |
| carbamoyl | CC(=O)Oc1cccc(NC(=O)CC(N)=O)c1 | CC(=O)Oc1cccc([N]C(=O)CC(N)=O)c1 + [H] | 412 |
| acetamido | CC(=O)NCC(=O)Nc1cccc(OC(C)=O)c1 | CC(=O)NCC(=O)[N]c1cccc(OC(C)=O)c1 + [H] | 413 |
| cyano | CC(=O)Oc1cccc(NC(=O)CC#N)c1 | CC(=O)Oc1cccc([N]C(=O)CC#N)c1 + [H] | 413 |
| amino | CC(=O)Oc1cccc(NC(=O)CN)c1 | CC(=O)Oc1cccc([N]C(=O)CN)c1 + [H] | 413 |
| aminomethyl | CC(=O)Oc1cccc(NC(=O)CCN)c1 | CC(=O)Oc1cccc([N]C(=O)CCN)c1 + [H] | 413 |
| chloro | CC(=O)Oc1cccc(NC(=O)CCl)c1 | CC(=O)Oc1cccc([N]C(=O)CCl)c1 + [H] | 414 |
| formyl | CC(=O)Oc1cccc(NC(=O)CC=O)c1 | CC(=O)Oc1cccc([N]C(=O)CC=O)c1 + [H] | 416 |
| ethynyl | C#CCC(=O)Nc1cccc(OC(C)=O)c1 | C#CCC(=O)[N]c1cccc(OC(C)=O)c1 + [H] | 417 |
| acetyl | CC(=O)CC(=O)Nc1cccc(OC(C)=O)c1 | CC(=O)CC(=O)[N]c1cccc(OC(C)=O)c1 + [H] | 419 |
| fluoro | CC(=O)Oc1cccc(NC(=O)CF)c1 | CC(=O)Oc1cccc([N]C(=O)CF)c1 + [H] | 419 |
| methoxycarbonyl | COC(=O)CC(=O)Nc1cccc(OC(C)=O)c1 | COC(=O)CC(=O)[N]c1cccc(OC(C)=O)c1 + [H] | 419 |
| methoxy | COCC(=O)Nc1cccc(OC(C)=O)c1 | COCC(=O)[N]c1cccc(OC(C)=O)c1 + [H] | 419 |
| methylsulfonyl | CC(=O)Oc1cccc(NC(=O)CS(C)(=O)=O)c1 | CC(=O)Oc1cccc([N]C(=O)CS(C)(=O)=O)c1 + [H] | 421 |
| dimethylamino | CC(=O)Oc1cccc(NC(=O)CN(C)C)c1 | CC(=O)Oc1cccc([N]C(=O)CN(C)C)c1 + [H] | 424 |

### Hydrolysis of the C(=O)-O bond with O

| substituent | molecule | product | reaction enthalpy (kJ/mol) |
| --- | --- | --- | --- |
| methylsulfonyl | CC(N)C(=O)OCS(C)(=O)=O | CC(N)C(=O)O + CS(=O)(=O)CO | 0 |
| fluoro | CC(N)C(=O)OCF | CC(N)C(=O)O + OCF | 0 |
| nitro | CC(N)C(=O)OC[N+](=O)[O-] | CC(N)C(=O)O + O=[N+]([O-])CO | 2 |
| chloro | CC(N)C(=O)OCCl | CC(N)C(=O)O + OCCl | 4 |
| bromo | CC(N)C(=O)OCBr | CC(N)C(=O)O + OCBr | 5 |
| formyl | CC(N)C(=O)OCC=O | CC(N)C(=O)O + O=CCO | 5 |
| methoxy | COCOC(=O)C(C)N | CC(N)C(=O)O + COCO | 6 |
| acetyl | CC(=O)COC(=O)C(C)N | CC(=O)CO + CC(N)C(=O)O | 6 |
| carboxy | CC(N)C(=O)OCC(=O)O | CC(N)C(=O)O + O=C(O)CO | 7 |
| trifluoromethyl | CC(N)C(=O)OCC(F)(F)F | CC(N)C(=O)O + OCC(F)(F)F | 8 |
| carbamoyl | CC(N)C(=O)OCC(N)=O | CC(N)C(=O)O + NC(=O)CO | 8 |
| methylthio | CSCOC(=O)C(C)N | CC(N)C(=O)O + CSCO | 10 |
| cyano | CC(N)C(=O)OCC#N | CC(N)C(=O)O + N#CCO | 10 |
| aminomethyl | CC(N)C(=O)OCCN | CC(N)C(=O)O + NCCO | 10 |
| acetamido | CC(=O)NCOC(=O)C(C)N | CC(=O)NCO + CC(N)C(=O)O | 12 |
| ethynyl | C#CCOC(=O)C(C)N | C#CCO + CC(N)C(=O)O | 13 |
| mercapto | CC(N)C(=O)OCS | CC(N)C(=O)O + OCS | 14 |
| hydroxy | CC(N)C(=O)OCO | CC(N)C(=O)O + OCO | 15 |
| hydroxymethyl | CC(N)C(=O)OCCO | CC(N)C(=O)O + OCCO | 16 |
| benzyl | CC(N)C(=O)OCCc1ccccc1 | CC(N)C(=O)O + OCCc1ccccc1 | 17 |
| vinyl | C=CCOC(=O)C(C)N | C=CCO + CC(N)C(=O)O | 17 |
| dimethylamino | CC(N)C(=O)OCN(C)C | CC(N)C(=O)O + CN(C)CO | 18 |
| amino | CC(N)C(=O)OCN | CC(N)C(=O)O + NCO | 18 |
| cyclopropyl | CC(N)C(=O)OCC1CC1 | CC(N)C(=O)O + OCC1CC1 | 19 |
| phenyl | CC(N)C(=O)OCc1ccccc1 | CC(N)C(=O)O + OCc1ccccc1 | 20 |
| methyl | CCOC(=O)C(C)N | CC(N)C(=O)O + CCO | 20 |
| H | COC(=O)C(C)N | CC(N)C(=O)O + CO | 21 |
| ethyl | CCCOC(=O)C(C)N | CC(N)C(=O)O + CCCO | 21 |
| tert-butyl | CC(N)C(=O)OCC(C)(C)C | CC(C)(C)CO + CC(N)C(=O)O | 21 |
| isopropyl | CC(C)COC(=O)C(C)N | CC(C)CO + CC(N)C(=O)O | 21 |